Bond dissociation enthalpies (calculated, isolated molecules, 298.15 K, ±0.02 eV):

**O=COc1ccon1**

bond: radicals formed, bond dissociation enthalpy (eV)
C-O: [CH]=O (formyl radical) + [O]c1ccon1, 3.382
C-H: O=[C]Oc1ccon1 + [H] (hydrogen atom), 4.286
C-O: [O]C=O + [c]1ccon1, 4.534
C-H: O=COc1c[c]on1 + [H] (hydrogen atom), 5.154
C-H: O=COc1[c]con1 + [H] (hydrogen atom), 5.290

**O=CSc1ccn[nH]1**

C-S: [CH]=O (formyl radical) + [S]c1ccn[nH]1, 2.695
C-H: O=[C]Sc1ccn[nH]1 + [H] (hydrogen atom), 3.805
C-S: O=C[S] + [c]1ccn[nH]1, 4.180
N-H: O=CSC1=CC=N[N]1 + [H] (hydrogen atom), 4.515
C-H: O=CSc1c[c]n[nH]1 + [H] (hydrogen atom), 5.100
C-H: O=CSc1[c]cn[nH]1 + [H] (hydrogen atom), 5.252

**O=Cc1c(Nc2ncn[nH]2)ccc2cccnc12**

N-H: O=Cc1c(NC2=NC=N[N]2)ccc2cccnc12 + [H] (hydrogen atom), 4.050
C-H: O=[C]c1c(Nc2ncn[nH]2)ccc2cccnc12 + [H] (hydrogen atom), 4.108
N-H: O=Cc1c([N]c2ncn[nH]2)ccc2cccnc12 + [H] (hydrogen atom), 4.129
C-N: O=Cc1[c]ccc2cccnc12 + [NH]c1ncn[nH]1, 4.234
C-N: [NH]c1ccc2cccnc2c1C=O + [c]1ncn[nH]1, 4.518
C-C: [CH]=O (formyl radical) + [c]1c(Nc2ncn[nH]2)ccc2cccnc12, 4.542
C-H: O=Cc1c(Nc2ncn[nH]2)ccc2cc[c]nc12 + [H] (hydrogen atom), 4.608
C-H: O=Cc1c(Nc2ncn[nH]2)c[c]c2cccnc12 + [H] (hydrogen atom), 4.877
C-H: O=Cc1c(Nc2ncn[nH]2)ccc2[c]ccnc12 + [H] (hydrogen atom), 4.878
C-H: O=Cc1c(Nc2ncn[nH]2)ccc2c[c]cnc12 + [H] (hydrogen atom), 4.939
C-H: O=Cc1c(Nc2ncn[nH]2)[c]cc2cccnc12 + [H] (hydrogen atom), 4.946
C-H: O=Cc1c(Nc2n[c]n[nH]2)ccc2cccnc12 + [H] (hydrogen atom), 5.142

**O=Cc1c[nH]nn1**

C-H: O=[C]c1c[nH]nn1 + [H] (hydrogen atom), 4.023
C-C: [CH]=O (formyl radical) + [c]1c[nH]nn1, 4.582
N-H: O=CC1=C[N]N=N1 + [H] (hydrogen atom), 4.799
C-H: O=Cc1[c][nH]nn1 + [H] (hydrogen atom), 5.322

**O=Cc1cc(C(CCO)c2ccc(F)nc2)on1**

C-C: O=Cc1cc([CH]c2ccc(F)nc2)on1 + [CH2]CO, 3.082
C-H: O=Cc1cc([C](CCO)c2ccc(F)nc2)on1 + [H] (hydrogen atom), 3.619
C-C: [CH2]C(c1ccc(F)nc1)c1cc(C=O)no1 + [CH2]O, 3.862
C-C: O=Cc1cc([CH]CCO)on1 + Fc1cc[c]cn1, 3.971
C-H: O=[C]c1cc(C(CCO)c2ccc(F)nc2)on1 + [H] (hydrogen atom), 4.027
C-H: O=Cc1cc(C(C[CH]O)c2ccc(F)nc2)on1 + [H] (hydrogen atom), 4.140
C-O: [CH2]CC(c1ccc(F)nc1)c1cc(C=O)no1 + [OH] (hydroxyl radical), 4.145
C-C: [CH]=O (formyl radical) + OCCC(c1ccc(F)nc1)c1c[c]no1, 4.371
C-H: O=Cc1cc(C([CH]CO)c2ccc(F)nc2)on1 + [H] (hydrogen atom), 4.390
C-C: O=Cc1c[c]on1 + OCC[CH]c1ccc(F)nc1, 4.408
O-H: [O]CCC(c1ccc(F)nc1)c1cc(C=O)no1 + [H] (hydrogen atom), 4.598
C-H: O=Cc1cc(C(CCO)c2[c]nc(F)cc2)on1 + [H] (hydrogen atom), 4.718
C-H: O=Cc1cc(C(CCO)c2[c]cc(F)nc2)on1 + [H] (hydrogen atom), 4.910
C-H: O=Cc1cc(C(CCO)c2c[c]c(F)nc2)on1 + [H] (hydrogen atom), 4.983
C-H: O=Cc1[c]c(C(CCO)c2ccc(F)nc2)on1 + [H] (hydrogen atom), 5.334
C-F: O=Cc1cc(C(CCO)c2cc[c]nc2)on1 + [F] (fluorine atom), 5.481

**O=Cc1cc(Cl)ncn1**

C-C: [CH]=O (formyl radical) + Clc1c[c]ncn1, 3.993
C-Cl: O=Cc1c[c]ncn1 + [Cl] (chlorine atom), 3.997
C-H: O=[C]c1cc(Cl)ncn1 + [H] (hydrogen atom), 4.078
C-H: O=Cc1cc(Cl)n[c]n1 + [H] (hydrogen atom), 4.774
C-H: O=Cc1[c]c(Cl)ncn1 + [H] (hydrogen atom), 5.097